Isomers, computed (isolated molecules, 298.15 K, machine-learned potential, ±0.2 kcal/mol):

C14H18O:

isomer: enthalpy above the lowest of these (kcal/mol)
CC(C)(C)/C=C/C(=O)Cc1ccccc1: 0.0
CC(C)(C)/C=C\C(=O)Cc1ccccc1: 5.6

C9H20N2O:

CO[C@H]1CC[C@H](N(C)C)C[C@@H]1N: 0.0
CO[C@H]1CC[C@@H](N(C)C)C[C@@H]1N: 2.3
CO[C@H]1CC[C@H](N(C)C)C[C@H]1N: 1.0
CO[C@H]1CC[C@@H](N(C)C)C[C@H]1N: 0.7

C12H22Cl2FN3O2:

CN[C@]1(Cl)C[C@H](F)[C@H](C(=O)O)[C@](NN)(C(C)C)C[C@H]1Cl: 3.4
CN[C@]1(Cl)C[C@H](F)[C@H](C(=O)O)[C@](NN)(C(C)C)C[C@@H]1Cl: 3.2
CN[C@]1(Cl)C[C@H](F)[C@@H](C(=O)O)[C@@](NN)(C(C)C)C[C@H]1Cl: 1.5
CN[C@]1(Cl)C[C@H](F)[C@@H](C(=O)O)[C@](NN)(C(C)C)C[C@H]1Cl: 0.0

C4H6BrN:

N/C=C\C=C/Br: 0.8
N/C=C/C=C/Br: 1.1
N/C=C/C=C\Br: 0.0
N/C=C\C=C\Br: 1.6